## Computed bond lengths and angles (isolated molecules, atoms numbered as in the SMILES, hydrogens last)

### C[S@](=O)c1ccc(Cl)s1

bond: length (Å)
- C1-S2: 1.798
- S2=O3: 1.477
- S2-C4: 1.779
- C4:C5: 1.364
- C5:C6: 1.423
- C6:C7: 1.363
- C7-Cl8: 1.708
- C7:S9: 1.723
- S9:C4: 1.722

angle: value (degrees)
- C1-S2-O3: 106.7
- C1-S2-C4: 96.5
- O3-S2-C4: 105.4
- S2-C4-C5: 123.2
- S2-C4-S9: 124.1
- C5-C4-S9: 112.5
- C4-C5-C6: 112.4
- C5-C6-C7: 111.7
- C6-C7-Cl8: 127.2
- C6-C7-S9: 112.9
- Cl8-C7-S9: 119.9
- C7-S9-C4: 90.5

### O=C1N[C@H](c2ccc(Cl)cc2)[C@H]1CCl

bond: length (Å)
- O1=C2: 1.201
- C2-N3: 1.368
- N3-C4: 1.465
- C4-C5: 1.500
- C5:C6: 1.393
- C6:C7: 1.390
- C7:C8: 1.388
- C8-Cl9: 1.730
- C8:C10: 1.389
- C10:C11: 1.389
- C4-C12: 1.560
- C12-C13: 1.503
- C13-Cl14: 1.788
- C12-C2: 1.542
- C11:C5: 1.393

angle: value (degrees)
- O1-C2-N3: 133.3
- O1-C2-C12: 135.4
- N3-C2-C12: 91.2
- C2-N3-C4: 96.1
- N3-C4-C5: 116.4
- N3-C4-C12: 87.0
- C5-C4-C12: 117.0
- C4-C5-C6: 121.4
- C4-C5-C11: 119.5
- C6-C5-C11: 119.1
- C5-C6-C7: 120.7
- C6-C7-C8: 119.2
- C7-C8-Cl9: 119.5
- C7-C8-C10: 121.1